**Enthalpies of homolysis (calculated, gas phase, 298.15 K, from a machine-learned potential, ±0.03 eV)**

**OB(O)C1CCC1OCc1ncnc2cnncc12**

bond	radicals formed	enthalpy of homolysis (eV)
B-O	[OH] + O[B]C1CCC1OCc1ncnc2cnncc12	6.411
O-H	[O]B(O)C1CCC1OCc1ncnc2cnncc12 + [H]	4.908
C-H	OB(O)C1CCC1OCc1n[c]nc2cnncc12 + [H]	4.745
C-H	OB(O)C1CCC1OCc1ncnc2[c]nncc12 + [H]	4.725
C-H	OB(O)C1CCC1OCc1ncnc2cnn[c]c12 + [H]	4.645
C-B	O[B]O + [CH]1CCC1OCc1ncnc2cnncc12	4.574
C-H	OB(O)C1C[CH]C1OCc1ncnc2cnncc12 + [H]	4.382
C-H	OB(O)C1[CH]CC1OCc1ncnc2cnncc12 + [H]	4.337
C-C	[CH2]OC1CCC1B(O)O + [c]1ncnc2cnncc12	4.220
C-H	OB(O)C1CC[C]1OCc1ncnc2cnncc12 + [H]	4.219
C-H	OB(O)[C]1CCC1OCc1ncnc2cnncc12 + [H]	4.084
C-O	OB(O)C1[CH]CC1 + [O]Cc1ncnc2cnncc12	4.021
C-H	OB(O)C1CCC1O[CH]c1ncnc2cnncc12 + [H]	3.559
C-O	[O]C1CCC1B(O)O + [CH2]c1ncnc2cnncc12	3.083

**c1cc2c(c(CNc3ccc4nncnc4c3)c1)CCNCCC2**

bond	radicals formed	enthalpy of homolysis (eV)
C-H	[c]1c(NCc2cccc3c2CCNCCC3)ccc2nncnc12 + [H]	4.999
C-H	[c]1cc(NCc2cccc3c2CCNCCC3)cc2ncnnc12 + [H]	4.932
C-H	[c]1cc2c(c(CNc3ccc4nncnc4c3)c1)CCNCCC2 + [H]	4.899
C-H	[c]1cc2nncnc2cc1NCc1cccc2c1CCNCCC2 + [H]	4.884
C-H	[c]1ccc2c(c1CNc1ccc3nncnc3c1)CCNCCC2 + [H]	4.835
C-H	[c]1ccc(CNc2ccc3nncnc3c2)c2c1CCCNCC2 + [H]	4.825
C-H	[c]1nnc2ccc(NCc3cccc4c3CCNCCC4)cc2n1 + [H]	4.747
C-N	[NH]Cc1cccc2c1CCNCCC2 + [c]1ccc2nncnc2c1	4.570
C-H	[CH]1CNCCc2c(cccc2CNc2ccc3nncnc3c2)C1 + [H]	4.271
C-H	[CH]1CCNCCc2c1cccc2CNc1ccc2nncnc2c1 + [H]	4.240
C-H	[CH]1CNCCCc2cccc(CNc3ccc4nncnc4c3)c21 + [H]	4.146
N-H	c1cc2c(c(CNc3ccc4nncnc4c3)c1)CC[N]CCC2 + [H]	4.027
C-H	[CH]1Cc2c(cccc2CNc2ccc3nncnc3c2)CCCN1 + [H]	4.000
C-C	[c]1cccc2c1CCNCCC2 + [CH2]Nc1ccc2nncnc2c1	3.998
N-H	c1cc2c(c(C[N]c3ccc4nncnc4c3)c1)CCNCCC2 + [H]	3.994
C-H	[CH]1CCc2cccc(CNc3ccc4nncnc4c3)c2CCN1 + [H]	3.991
C-H	[CH](Nc1ccc2nncnc2c1)c1cccc2c1CCNCCC2 + [H]	3.681
C-N	[CH2]c1cccc2c1CCNCCC2 + [NH]c1ccc2nncnc2c1	2.860

**Cc1cc(S)oc1O**

bond	radicals formed	enthalpy of homolysis (eV)
C-H	Cc1[c]c(S)oc1O + [H]	5.190
C-O	Cc1[c]oc(S)c1 + [OH]	5.111
C-C	[CH3] + Oc1[c]cc(S)o1	4.861
C-S	Cc1c[c]oc1O + [SH]	4.155
C-H	[CH2]c1cc(S)oc1O + [H]	3.914
S-H	Cc1cc([S])oc1O + [H]	2.960
O-H	Cc1cc(S)oc1[O] + [H]	2.742